Conformers, computed (isolated molecules, atoms numbered as in the SMILES, hydrogens last, from a machine-learned potential, ±0.004 eV)

**C=C[C@H](CCO)OC(=O)CC1CC1**

| conformer | shape | energy above the lowest (eV) |
| --- | --- | --- |
| 1 | C1-C2-C3-C4 -128°; C2-C3-C4-C5 -176°; C3-C4-C5-O6 79°; C4-C5-O6-H22 -48°; C2-C3-O7-C8 -82° | 0.000 |
| 2 | C1-C2-C3-C4 124°; C2-C3-C4-C5 -58°; C3-C4-C5-O6 -68°; C4-C5-O6-H22 55°; C2-C3-O7-C8 -151° | 0.011 |
| 3 | C1-C2-C3-C4 -108°; C2-C3-C4-C5 80°; C3-C4-C5-O6 58°; C4-C5-O6-H22 42°; C2-C3-O7-C8 -159° | 0.017 |
| 4 | C1-C2-C3-C4 125°; C2-C3-C4-C5 -63°; C3-C4-C5-O6 72°; C4-C5-O6-H22 -66°; C2-C3-O7-C8 -147° | 0.021 |
| 5 | C1-C2-C3-C4 -128°; C2-C3-C4-C5 177°; C3-C4-C5-O6 -61°; C4-C5-O6-H22 -66°; C2-C3-O7-C8 -83° | 0.034 |

**C=C[C@H](CCO)OC(=O)CCC(=O)O**

| conformer | shape | energy above the lowest (eV) |
| --- | --- | --- |
| 1 | C1-C2-C3-C4 117°; C2-C3-C4-C5 175°; C3-C4-C5-O6 -60°; C4-C5-O6-H23 80°; C2-C3-O7-C8 -142°; hydrogen bond O6-H···O9 1.98 Å | 0.000 |
| 2 | C1-C2-C3-C4 -8°; C2-C3-C4-C5 179°; C3-C4-C5-O6 -61°; C4-C5-O6-H23 79°; C2-C3-O7-C8 -138°; hydrogen bond O6-H···O9 1.99 Å | 0.038 |
| 3 | C1-C2-C3-C4 -115°; C2-C3-C4-C5 179°; C3-C4-C5-O6 -61°; C4-C5-O6-H23 80°; C2-C3-O7-C8 -142°; hydrogen bond O6-H···O9 2.00 Å | 0.104 |
| 4 | C1-C2-C3-C4 120°; C2-C3-C4-C5 173°; C3-C4-C5-O6 76°; C4-C5-O6-H23 -173°; C2-C3-O7-C8 -143° | 0.116 |
| 5 | C1-C2-C3-C4 -118°; C2-C3-C4-C5 68°; C3-C4-C5-O6 179°; C4-C5-O6-H23 179°; C2-C3-O7-C8 -153° | 0.143 |

**C=C[C@H](CCO)OC(=O)CS(C)(=O)=O**

| conformer | shape | energy above the lowest (eV) |
| --- | --- | --- |
| 1 | C1-C2-C3-C4 -124°; C2-C3-C4-C5 -172°; C3-C4-C5-O6 -52°; C4-C5-O6-H23 118°; C2-C3-O7-C8 -93°; hydrogen bond O6-H···O13 2.02 Å | 0.000 |
| 2 | C1-C2-C3-C4 -113°; C2-C3-C4-C5 -69°; C3-C4-C5-O6 -82°; C4-C5-O6-H23 96°; C2-C3-O7-C8 -160°; hydrogen bond O6-H···O14 1.95 Å | 0.084 |
| 3 | C1-C2-C3-C4 -123°; C2-C3-C4-C5 -174°; C3-C4-C5-O6 -50°; C4-C5-O6-H23 -70°; C2-C3-O7-C8 -99° | 0.119 |
| 4 | C1-C2-C3-C4 -5°; C2-C3-C4-C5 179°; C3-C4-C5-O6 -61°; C4-C5-O6-H23 81°; C2-C3-O7-C8 -134°; hydrogen bond O6-H···O9 2.03 Å | 0.128 |
| 5 | C1-C2-C3-C4 -117°; C2-C3-C4-C5 69°; C3-C4-C5-O6 61°; C4-C5-O6-H23 69°; C2-C3-O7-C8 -78° | 0.177 |

**C=C[C@H](CCO)OC(=O)Cc1ccc(C#N)cc1**

| conformer | shape | energy above the lowest (eV) |
| --- | --- | --- |
| 1 | C1-C2-C3-C4 -117°; C2-C3-C4-C5 -180°; C3-C4-C5-O6 -60°; C4-C5-O6-H27 78°; C2-C3-O7-C8 -142°; hydrogen bond O6-H···O9 1.99 Å | 0.000 |
| 2 | C1-C2-C3-C4 -114°; C2-C3-C4-C5 179°; C3-C4-C5-O6 -60°; C4-C5-O6-H27 79°; C2-C3-O7-C8 -142°; hydrogen bond O6-H···O9 2.00 Å | 0.047 |
| 3 | C1-C2-C3-C4 -8°; C2-C3-C4-C5 180°; C3-C4-C5-O6 -61°; C4-C5-O6-H27 79°; C2-C3-O7-C8 -136°; hydrogen bond O6-H···O9 2.00 Å | 0.054 |
| 4 | C1-C2-C3-C4 -109°; C2-C3-C4-C5 75°; C3-C4-C5-O6 58°; C4-C5-O6-H27 52°; C2-C3-O7-C8 -157° | 0.161 |
| 5 | C1-C2-C3-C4 -113°; C2-C3-C4-C5 62°; C3-C4-C5-O6 59°; C4-C5-O6-H27 179°; C2-C3-O7-C8 -155° | 0.163 |

**C=C[C@H](CCl)OC(=O)CC(F)F**

| conformer | shape | energy above the lowest (eV) |
| --- | --- | --- |
| 1 | C1-C2-C3-C4 -124°; C2-C3-C4-Cl5 176°; C2-C3-O6-C7 -89°; C3-O6-C7-O8 0°; O6-C7-C9-C10 -153° | 0.000 |
| 2 | C1-C2-C3-C4 -115°; C2-C3-C4-Cl5 -59°; C2-C3-O6-C7 -157°; C3-O6-C7-O8 -1°; O6-C7-C9-C10 156° | 0.017 |
| 3 | C1-C2-C3-C4 -117°; C2-C3-C4-Cl5 -60°; C2-C3-O6-C7 -159°; C3-O6-C7-O8 -1°; O6-C7-C9-C10 -47° | 0.028 |
| 4 | C1-C2-C3-C4 -117°; C2-C3-C4-Cl5 67°; C2-C3-O6-C7 -156°; C3-O6-C7-O8 1°; O6-C7-C9-C10 47° | 0.044 |

**C=C[C@H](CCl)OC(=O)CCC(=O)O**

| conformer | shape | energy above the lowest (eV) |
| --- | --- | --- |
| 1 | C1-C2-C3-C4 120°; C2-C3-C4-Cl5 171°; C2-C3-O6-C7 -91°; C3-O6-C7-O8 1°; O6-C7-C9-C10 -155° | 0.000 |
| 2 | C1-C2-C3-C4 -115°; C2-C3-C4-Cl5 -60°; C2-C3-O6-C7 -160°; C3-O6-C7-O8 -1°; O6-C7-C9-C10 -164° | 0.041 |
| 3 | C1-C2-C3-C4 111°; C2-C3-C4-Cl5 172°; C2-C3-O6-C7 -92°; C3-O6-C7-O8 1°; O6-C7-C9-C10 173° | 0.065 |
| 4 | C1-C2-C3-C4 113°; C2-C3-C4-Cl5 172°; C2-C3-O6-C7 -95°; C3-O6-C7-O8 0°; O6-C7-C9-C10 169° | 0.082 |
| 5 | C1-C2-C3-C4 -113°; C2-C3-C4-Cl5 -60°; C2-C3-O6-C7 -160°; C3-O6-C7-O8 1°; O6-C7-C9-C10 -180° | 0.084 |